# Computed conformers (gas phase, atoms numbered as in the SMILES, hydrogens last, machine-learned potential, ±0.4 kJ/mol)

## CNc1ccc(S(C)(=O)=O)c([Si](C)(C)C)c1C(=O)NO

{"conformer": "1", "shape": "C1-N2-C3-C4 7°; C5-C6-S7-C8 -82°; C6-C11-Si12-C13 -37°; C11-C16-C17-O18 -137°; C16-C17-N19-O20 175°; hydrogen bond N2-H···O18 2.01 Å; hydrogen bond O20-H···O18 1.95 Å", "delta_e_kj_per_mol": 0.0}
{"conformer": "2", "shape": "C1-N2-C3-C4 8°; C5-C6-S7-C8 55°; C6-C11-Si12-C13 -144°; C11-C16-C17-O18 -141°; C16-C17-N19-O20 175°; hydrogen bond N2-H···O18 1.98 Å; hydrogen bond O20-H···O18 1.95 Å", "delta_e_kj_per_mol": 7.3}
{"conformer": "3", "shape": "C1-N2-C3-C4 -5°; C5-C6-S7-C8 90°; C6-C11-Si12-C13 39°; C11-C16-C17-O18 -61°; C16-C17-N19-O20 -175°; hydrogen bond O20-H···O18 1.93 Å", "delta_e_kj_per_mol": 14.1}
{"conformer": "4", "shape": "C1-N2-C3-C4 -9°; C5-C6-S7-C8 -129°; C6-C11-Si12-C13 143°; C11-C16-C17-O18 133°; C16-C17-N19-O20 -174°; hydrogen bond N2-H···O18 2.02 Å; hydrogen bond O20-H···O18 1.95 Å", "delta_e_kj_per_mol": 22.5}
{"conformer": "5", "shape": "C1-N2-C3-C4 107°; C5-C6-S7-C8 87°; C6-C11-Si12-C13 148°; C11-C16-C17-O18 -55°; C16-C17-N19-O20 -12°", "delta_e_kj_per_mol": 29.2}

## CNc1ccc(Sc2ccccc2)nc1

{"conformer": "1", "shape": "C1-N2-C3-C4 -166°; C5-C6-S7-C8 179°; C6-S7-C8-C9 84°", "delta_e_kj_per_mol": 0.0}
{"conformer": "2", "shape": "C1-N2-C3-C4 -167°; C5-C6-S7-C8 -167°; C6-S7-C8-C9 63°", "delta_e_kj_per_mol": 0.2}
{"conformer": "3", "shape": "C1-N2-C3-C4 17°; C5-C6-S7-C8 -130°; C6-S7-C8-C9 -148°", "delta_e_kj_per_mol": 0.2}
{"conformer": "4", "shape": "C1-N2-C3-C4 18°; C5-C6-S7-C8 148°; C6-S7-C8-C9 -64°", "delta_e_kj_per_mol": 0.3}
{"conformer": "5", "shape": "C1-N2-C3-C4 17°; C5-C6-S7-C8 139°; C6-S7-C8-C9 92°", "delta_e_kj_per_mol": 1.3}

## CNc1ccc([N+](=O)[O-])cc1CS[C@@H]1CC[C@@H](NC)C[C@H]1NC

{"conformer": "1", "shape": "C1-N2-C3-C4 9°; C5-C6-N7-O8 0°; C10-C11-C12-S13 -112°; C11-C12-S13-C14 51°; C12-S13-C14-C15 -139°; S13 on C14 equatorial; N18 on C17 equatorial; N22 on C21 equatorial", "delta_e_kj_per_mol": 0.0}
{"conformer": "2", "shape": "C1-N2-C3-C4 -10°; C5-C6-N7-O8 0°; C10-C11-C12-S13 78°; C11-C12-S13-C14 58°; C12-S13-C14-C15 -149°; S13 on C14 equatorial; N18 on C17 equatorial; N22 on C21 equatorial; hydrogen bond N2-H···N22 2.00 Å", "delta_e_kj_per_mol": 2.3}
{"conformer": "3", "shape": "C1-N2-C3-C4 13°; C5-C6-N7-O8 -179°; C10-C11-C12-S13 -120°; C11-C12-S13-C14 56°; C12-S13-C14-C15 55°; S13 on C14 equatorial; N18 on C17 equatorial; N22 on C21 equatorial", "delta_e_kj_per_mol": 7.7}
{"conformer": "4", "shape": "C1-N2-C3-C4 11°; C5-C6-N7-O8 -1°; C10-C11-C12-S13 8°; C11-C12-S13-C14 91°; C12-S13-C14-C15 -72°; S13 on C14 equatorial; N18 on C17 equatorial; N22 on C21 equatorial", "delta_e_kj_per_mol": 18.0}
{"conformer": "5", "shape": "C1-N2-C3-C4 -10°; C5-C6-N7-O8 1°; C10-C11-C12-S13 -43°; C11-C12-S13-C14 -63°; C12-S13-C14-C15 -75°; S13 on C14 equatorial; N18 on C17 equatorial; N22 on C21 equatorial", "delta_e_kj_per_mol": 22.4}

## CNc1ccc([N+](=O)[O-])cc1CS[C@@H]1CC[C@H](NC)C[C@@H]1NC

{"conformer": "1", "shape": "C1-N2-C3-C4 9°; C5-C6-N7-O8 -177°; C10-C11-C12-S13 -119°; C11-C12-S13-C14 50°; C12-S13-C14-C15 -178°; S13 on C14 equatorial; N18 on C17 axial; N22 on C21 axial; hydrogen bond N22-H···N18 2.19 Å", "delta_e_kj_per_mol": 0.0}
{"conformer": "2", "shape": "C1-N2-C3-C4 -9°; C5-C6-N7-O8 -179°; C10-C11-C12-S13 117°; C11-C12-S13-C14 -52°; C12-S13-C14-C15 -71°; S13 on C14 axial; N18 on C17 equatorial; N22 on C21 equatorial", "delta_e_kj_per_mol": 8.2}
{"conformer": "3", "shape": "C1-N2-C3-C4 -7°; C5-C6-N7-O8 -180°; C10-C11-C12-S13 97°; C11-C12-S13-C14 161°; C12-S13-C14-C15 61°; hydrogen bond N2-H···N22 2.09 Å", "delta_e_kj_per_mol": 22.1}
{"conformer": "4", "shape": "C1-N2-C3-C4 10°; C5-C6-N7-O8 -179°; C10-C11-C12-S13 -118°; C11-C12-S13-C14 54°; C12-S13-C14-C15 -77°", "delta_e_kj_per_mol": 26.8}
{"conformer": "5", "shape": "C1-N2-C3-C4 9°; C5-C6-N7-O8 -176°; C10-C11-C12-S13 -112°; C11-C12-S13-C14 48°; C12-S13-C14-C15 -157°", "delta_e_kj_per_mol": 31.3}